Computed electron affinities of radicals (isolated molecules, 298.15 K, machine-learned potential, ±0.5 kcal/mol):

radical,anion,electron affinity (kcal/mol)
[NH]c1cccc(CCO)c1,[NH-]c1cccc(CCO)c1,42.8
Nc1cccc(CC[O])c1,Nc1cccc(CC[O-])c1,47.7
CC(=O)OC(O)=CC(=O)CCC[O],CC(=O)OC(O)=CC(=O)CCC[O-],52.1
CC(C)(C)[CH]C(=O)C=CCCl,CC(C)(C)[CH-]C(=O)C=CCCl,52.9
[CH2]S(=O)(=O)c1ccc(C2CC2)o1,[CH2-]S(=O)(=O)c1ccc(C2CC2)o1,55.2
[CH2]S(=O)(=O)C(=C)COC=CCC=C,C=CCC=COCC(=C)S([CH2-])(=O)=O,57.1
N#Cc1cc(F)c([O])o1,N#Cc1cc(F)c([O-])o1,64.1
COC(=O)[CH]C(=O)C=CS,COC(=O)[CH-]C(=O)C=CS,66.9
[S]c1cc(Br)ccn1,[S-]c1cc(Br)ccn1,67.1
COC(=O)CC(=O)C=C[S],COC(=O)CC(=O)C=C[S-],67.5
[CH2]C(=O)OC(O)=CC(=O)CCCO,[CH2-]C(=O)OC(O)=CC(=O)CCCO,70.7
CC(=O)OC([O])=CC(=O)CCCO,CC(=O)OC([O-])=CC(=O)CCCO,80.8